## Computed reaction thermochemistry (isolated molecules, 298.15 K, machine-learned potential, ±0.02 eV)

reaction: type, heat of reaction (eV), ΔG (eV), log10 K
CCNC(=O)C(N)Br + Cl (hydrogen chloride) → CCNC(=O)C(N)Cl + Br (hydrogen bromide): exchange of bromine for chlorine, 0.141, 0.132, -2.2
CCNC(=O)C(N)Br + C (methane) → CC(N)Br + CCNC=O: exchange of groups with methane, 0.280, 0.180, -3.0
CCNC(=O)C(N)Br + ClCl (chlorine) → CC(Cl)NC(=O)C(N)Br + Cl (hydrogen chloride): chlorination of a saturated carbon, -1.334, -1.288, 21.8
CCNC(=O)C(N)Br + N (ammonia) → CCNC(=O)C(N)N + Br (hydrogen bromide): exchange of bromine for amino, 0.108, 0.142, -2.4
CCNC(=O)C(N)Br + O (water) → CCN (ethylamine) + NC(Br)C(=O)O: hydrolysis of the C(=O)-N bond, 0.414, 0.363, -6.1
CCNC(=O)C(N)Br + ClCl (chlorine) → CCNC(=O)C(N)(Cl)Br + Cl (hydrogen chloride): chlorination of a saturated carbon, -1.108, -1.080, 18.3
N#CCCC=[N+]=[N-] + ClCl (chlorine) → N#CC(Cl)CC=[N+]=[N-] + Cl (hydrogen chloride): chlorination of a saturated carbon, -1.053, -1.031, 17.4
N#CCCC=[N+]=[N-] + C (methane) → C#N (hydrogen cyanide) + CCCC=[N+]=[N-]: exchange of groups with methane, 0.399, 0.386, -6.5
N#CCCC=[N+]=[N-] + O (water) → [N-]=[N+]=CCCC(N)=O: addition of water to the C≡N bond, -0.789, -0.324, 5.5
N#CCCC=[N+]=[N-] + ClCl (chlorine) → N#CCC(Cl)C=[N+]=[N-] + Cl (hydrogen chloride): chlorination of a saturated carbon, -1.247, -1.221, 20.6
N#CCCC=[N+]=[N-] + C (methane) → C=[N+]=[N-] (diazomethane) + CCCC#N: exchange of groups with methane, 0.071, 0.026, -0.4
N#CCCC=[N+]=[N-] + O (water) → N#CCCCO + N#N (nitrogen): exchange of diazo nitrogen for water, -2.563, -2.523, 42.6
C#CCC(=S)C(=O)OC + C (methane) → C#CCC=S + COC(C)=O (methyl acetate): exchange of groups with methane, 0.024, -0.103, 1.7
C#CCC(=S)C(=O)OC + [H][H] (hydrogen) → C=CCC(=S)C(=O)OC: hydrogenation of the C#C bond to C=C, -1.827, -1.444, 24.4
C#CCC(=S)C(=O)OC + ClCl (chlorine) → C#CCC(=S)C(=O)OCCl + Cl (hydrogen chloride): chlorination of a saturated carbon, -1.184, -1.150, 19.4
C#CCC(=S)C(=O)OC + C (methane) → C#CCC (ethylacetylene) + COC(=O)C=S: exchange of groups with methane, 0.265, 0.174, -2.9
C#CCC(=S)C(=O)OC + O (water) → C#CCC(=S)C(=O)O + CO (methanol): hydrolysis of the C(=O)-O bond, 0.205, 0.167, -2.8
C#CCC(=S)C(=O)OC + ClCl (chlorine) → C#CC(Cl)C(=S)C(=O)OC + Cl (hydrogen chloride): chlorination of a saturated carbon, -0.963, -0.937, 15.8
ON=CC1CCCCC1 + ClCl (chlorine) → ON=CC1(Cl)CCCCC1 + Cl (hydrogen chloride): chlorination of a saturated carbon, -1.363, -1.314, 22.2
ON=CC1CCCCC1 + C (methane) → C=NO + CC1CCCCC1 (methylcyclohexane): exchange of groups with methane, 0.289, 0.226, -3.8
ON=CC1CCCCC1 + [H][H] (hydrogen) → ONCC1CCCCC1: hydrogenation of the C=N bond, -0.593, -0.211, 3.6
ON=CC1CCCCC1 + ClCl (chlorine) → ON=CC1CCCC(Cl)C1 + Cl (hydrogen chloride): chlorination of a saturated carbon, -1.385, -1.362, 23.0
N#CCCCBr + ClCl (chlorine) → N#CCC(Cl)CBr + Cl (hydrogen chloride): chlorination of a saturated carbon, -1.216, -1.190, 20.1
N#CCCCBr + Cl (hydrogen chloride) → N#CCCCCl + Br (hydrogen bromide): exchange of bromine for chlorine, 0.092, 0.086, -1.5
N#CCCCBr + ClCl (chlorine) → N#CC(Cl)CCBr + Cl (hydrogen chloride): chlorination of a saturated carbon, -1.027, -1.004, 17.0
N#CCCCBr + C (methane) → CC#N (acetonitrile) + CCCBr: exchange of groups with methane, 0.081, 0.022, -0.4
N#CCCCBr + N (ammonia) → N#CCCCN + Br (hydrogen bromide): exchange of bromine for amino, 0.202, 0.217, -3.7
N#CCCCBr + O (water) → NC(=O)CCCBr: addition of water to the C≡N bond, -0.788, -0.306, 5.2
N#CCCCBr + C (methane) → C#N (hydrogen cyanide) + CCCCBr: exchange of groups with methane, 0.431, 0.402, -6.8
N#CCCCBr → C=CCC#N + Br (hydrogen bromide): loss of hydrogen bromide, 0.769, 0.308, -5.2
C1CNC2NCCC2C1 + ClCl (chlorine) → ClC1CNC2NCCC2C1 + Cl (hydrogen chloride): chlorination of a saturated carbon, -1.328, -1.303, 22.0
C1CNC2NCCC2C1 + ClCl (chlorine) → ClC1CCC2CCNC2N1 + Cl (hydrogen chloride): chlorination of a saturated carbon, -1.635, -1.616, 27.3